## Calculated conformers of CC(=O)[C@@H](O)C(=O)OCN(C)C (gas phase, atoms numbered as in the SMILES, hydrogens last, ±0.004 eV)

| conformer | shape | energy above the lowest (eV) |
| --- | --- | --- |
| 1 | C1-C2-C4-O5 167°; C2-C4-O5-H17 16°; C2-C4-C6-O7 83°; C4-C6-O8-C9 -177°; C6-O8-C9-N10 101°; hydrogen bond O5-H···O3 2.01 Å | 0.000 |
| 2 | C1-C2-C4-O5 -30°; C2-C4-O5-H17 118°; C2-C4-C6-O7 -117°; C4-C6-O8-C9 -176°; C6-O8-C9-N10 168°; hydrogen bond O5-H···O7 2.01 Å | 0.008 |
| 3 | C1-C2-C4-O5 168°; C2-C4-O5-H17 14°; C2-C4-C6-O7 81°; C4-C6-O8-C9 178°; C6-O8-C9-N10 179°; hydrogen bond O5-H···O3 2.00 Å | 0.010 |
| 4 | C1-C2-C4-O5 167°; C2-C4-O5-H17 15°; C2-C4-C6-O7 81°; C4-C6-O8-C9 179°; C6-O8-C9-N10 175°; hydrogen bond O5-H···O3 2.00 Å | 0.010 |
| 5 | C1-C2-C4-O5 55°; C2-C4-O5-H17 104°; C2-C4-C6-O7 -104°; C4-C6-O8-C9 -169°; C6-O8-C9-N10 157°; hydrogen bond O5-H···O7 2.07 Å | 0.049 |